Reaction enthalpies from bond strengths, computed (isolated molecules, 298.15 K, bond dissociation enthalpies in kJ/mol, machine-learned potential, ±2 kJ/mol)

O=S(=O)(CCl)NCCl + ammonia, N → NCl + CS(=O)(=O)NCCl
Broken: Cl-C in O=S(=O)(CCl)NCCl 343, N-H in ammonia, N 449
Formed: Cl-N in NCl 256, C-H in CS(=O)(=O)NCCl 435
ΔH = 792 - 691 = 101 kJ/mol